Computed acidities of CC(=O)Nc1cccc(C(=O)OCC(C)(C)C)c1 (gas phase, 298.15 K, ±3 kJ/mol):

| ion formed | atom | deprotonation enthalpy (kJ/mol) |
| --- | --- | --- |
| CC(=O)[N-]c1cccc(C(=O)OCC(C)(C)C)c1 | N | 1437 |
| [CH2-]C(=O)Nc1cccc(C(=O)OCC(C)(C)C)c1 | C | 1522 |